**Proton affinities (computed, gas phase, 298.15 K, machine-learned potential, ±2 kJ/mol)**

**N#CCN=CC[N+](=O)[O-]**

ion formed,atom,proton affinity (kJ/mol)
N#CC[NH+]=CC[N+](=O)[O-],N,834.6
[NH+]#CCN=CC[N+](=O)[O-],N,771.2

**CCOc1cnccc1[Si](C)(C)C**

ion formed,atom,proton affinity (kJ/mol)
CCOc1c[nH+]ccc1[Si](C)(C)C,N,969.3
CC[OH+]c1cnccc1[Si](C)(C)C,O,803.2

**C=CCOC(=O)c1cccc(N)c1**

ion formed,atom,proton affinity (kJ/mol)
C=CCOC(=O)c1cccc([NH3+])c1,N,875.5
C=CCOC(=[OH+])c1cccc(N)c1,O,871.4
C=CC[OH+]C(=O)c1cccc(N)c1,O,788.2

**CC(C)(C)CNS(=O)(=O)c1cccc(Cl)c1**

ion formed,atom,proton affinity (kJ/mol)
CC(C)(C)CNS(=O)(=[OH+])c1cccc(Cl)c1,O,831.5